## Conformers (computed, isolated molecules, atoms numbered as in the SMILES, hydrogens last, ±0.004 eV)

### CCO[C@@](CO)(Cc1ccncn1)[C@@H]1CNc2[nH]ncc2[C@H]1F

| conformer | shape | relative energy (eV) |
| --- | --- | --- |
| 1 | C1-C2-O3-C4 170°; C2-O3-C4-C5 174°; O3-C4-C5-O6 161°; C4-C5-O6-H31 -79°; O3-C4-C7-C8 -55°; hydrogen bond O6-H···N13 1.98 Å; hydrogen bond N16-H···O6 2.02 Å | 0.000 |
| 2 | C1-C2-O3-C4 -165°; C2-O3-C4-C5 73°; O3-C4-C5-O6 54°; C4-C5-O6-H31 -45°; O3-C4-C7-C8 -177°; hydrogen bond O6-H···O3 2.25 Å | 0.224 |
| 3 | C1-C2-O3-C4 -159°; C2-O3-C4-C5 -152°; O3-C4-C5-O6 170°; C4-C5-O6-H31 -82°; O3-C4-C7-C8 -63°; hydrogen bond O6-H···N13 1.98 Å | 0.268 |
| 4 | C1-C2-O3-C4 -175°; C2-O3-C4-C5 -24°; O3-C4-C5-O6 -65°; C4-C5-O6-H31 179°; O3-C4-C7-C8 -55° | 0.362 |
| 5 | C1-C2-O3-C4 176°; C2-O3-C4-C5 -180°; O3-C4-C5-O6 -47°; C4-C5-O6-H31 54°; O3-C4-C7-C8 -56° | 0.392 |

### CCO[C@@](CO)(Cc1ccncn1)[C@H]1CNc2[nH]ncc2[C@@H]1F

| conformer | shape | relative energy (eV) |
| --- | --- | --- |
| 1 | C1-C2-O3-C4 -174°; C2-O3-C4-C5 -45°; O3-C4-C5-O6 78°; C4-C5-O6-H31 80°; O3-C4-C7-C8 -172°; hydrogen bond O6-H···N13 1.89 Å | 0.000 |
| 2 | C1-C2-O3-C4 -179°; C2-O3-C4-C5 -61°; O3-C4-C5-O6 -171°; C4-C5-O6-H31 81°; O3-C4-C7-C8 160° | 0.017 |
| 3 | C1-C2-O3-C4 180°; C2-O3-C4-C5 -50°; O3-C4-C5-O6 -40°; C4-C5-O6-H31 -83°; O3-C4-C7-C8 166° | 0.042 |
| 4 | C1-C2-O3-C4 166°; C2-O3-C4-C5 173°; O3-C4-C5-O6 -48°; C4-C5-O6-H31 53°; O3-C4-C7-C8 -47° | 0.074 |
| 5 | C1-C2-O3-C4 172°; C2-O3-C4-C5 177°; O3-C4-C5-O6 169°; C4-C5-O6-H31 -81°; O3-C4-C7-C8 -59°; hydrogen bond O6-H···N13 2.04 Å | 0.092 |

### CCO[C@@](CO)(Cc1ccncn1)[C@H]1CNc2[nH]ncc2[C@H]1F

| conformer | shape | relative energy (eV) |
| --- | --- | --- |
| 1 | C1-C2-O3-C4 -178°; C2-O3-C4-C5 -44°; O3-C4-C5-O6 78°; C4-C5-O6-H31 79°; O3-C4-C7-C8 179°; hydrogen bond O6-H···N13 2.00 Å | 0.000 |
| 2 | C1-C2-O3-C4 168°; C2-O3-C4-C5 158°; O3-C4-C5-O6 -51°; C4-C5-O6-H31 53°; O3-C4-C7-C8 58° | 0.070 |
| 3 | C1-C2-O3-C4 123°; C2-O3-C4-C5 -61°; O3-C4-C5-O6 -167°; C4-C5-O6-H31 -59°; O3-C4-C7-C8 158°; hydrogen bond O6-H···N13 1.90 Å | 0.155 |
| 4 | C1-C2-O3-C4 172°; C2-O3-C4-C5 179°; O3-C4-C5-O6 -52°; C4-C5-O6-H31 53°; O3-C4-C7-C8 -153° | 0.161 |

### CCO[C@@](CO)(Cc1ncno1)SCS(C)(=O)=O

| conformer | shape | relative energy (eV) |
| --- | --- | --- |
| 1 | C1-C2-O3-C4 167°; C2-O3-C4-C5 46°; O3-C4-C5-O6 71°; C4-C5-O6-H26 84°; O3-C4-C7-C8 -175°; hydrogen bond O6-H···N9 2.14 Å | 0.000 |
| 2 | C1-C2-O3-C4 152°; C2-O3-C4-C5 166°; O3-C4-C5-O6 177°; C4-C5-O6-H26 93°; O3-C4-C7-C8 64°; hydrogen bond O6-H···O17 1.95 Å | 0.073 |
| 3 | C1-C2-O3-C4 -170°; C2-O3-C4-C5 -47°; O3-C4-C5-O6 -47°; C4-C5-O6-H26 -91°; O3-C4-C7-C8 45°; hydrogen bond O6-H···O18 1.81 Å | 0.129 |
| 4 | C1-C2-O3-C4 163°; C2-O3-C4-C5 61°; O3-C4-C5-O6 -174°; C4-C5-O6-H26 -44°; O3-C4-C7-C8 47°; hydrogen bond O6-H···O17 1.93 Å | 0.215 |
| 5 | C1-C2-O3-C4 -164°; C2-O3-C4-C5 -171°; O3-C4-C5-O6 -70°; C4-C5-O6-H26 -78°; O3-C4-C7-C8 -67° | 0.223 |